Isomers of C18H24O3, calculated (isolated molecules, 298.15 K, from a machine-learned potential, ±0.04 eV)

isomer	enthalpy above the lowest of these (eV)
O=C(CCC(=O)[C@H]1CC[C@@H]2CCCC[C@H]2C1)c1ccoc1	0.498
CC(C)c1cc(C(=O)O)cc2c1CCC[C@H]2OC1CCC1	0.475
COc1ccc(C(=O)O[C@H]2CC[C@H]3C[C@@H](C)CC[C@@H]32)cc1	0.000
C#C[C@H]1OC[C@H](OCC)[C@]2([C@@H](C)c3ccco3)CCC[C@H]12	3.565